**Computed proton affinities of C=CC1CC(NC(C)=O)CO1 (isolated molecules, 298.15 K, from a machine-learned potential, ±2 kJ/mol)**

ion formed: atom | proton affinity (kJ/mol)
C=CC1CC(NC(C)=[OH+])CO1: O | 902.4